Calculated positions (Å), displacements from the relaxed shape (Å), forces (eV/Å, ±0.009) and work on the way back, half of force times distance (eV), distorted molecules. Atoms in the order of the SMILES, hydrogens last

CC(C)c1ncccc1C(=O)O

atom x y z dx dy dz Fx Fy Fz work
C1 -0.50 -2.29 0.33 0.00 0.00 0.00 0.01 -0.01 -0.02 0.00
C2 -1.00 -0.99 -0.30 0.00 0.00 0.00 -0.02 0.06 0.11 0.00
C3 -1.54 -1.23 -1.70 0.00 0.00 0.00 0.05 0.04 -0.01 0.00
C4 0.13 0.02 -0.31 0.00 0.00 0.00 -1.30 -0.77 0.54 0.00
N5 0.97 -0.07 -1.35 0.00 0.00 0.00 -3.52 -1.75 1.66 0.00
C6 1.86 0.80 -1.26 -0.13 0.03 0.17 7.22 -1.77 -9.80 1.33
C7 2.24 1.78 -0.51 0.00 0.00 0.00 -0.35 3.22 4.16 0.00
C8 1.38 1.89 0.57 0.00 0.00 0.00 -0.02 0.72 0.87 0.00
C9 0.32 0.99 0.70 0.00 0.00 0.00 -0.06 0.00 0.03 0.00
C10 -0.53 1.06 1.91 0.00 0.00 0.00 0.01 0.03 -0.01 0.00
O11 -1.19 0.17 2.37 0.00 0.00 0.00 -0.02 -0.02 0.01 0.00
O12 -0.49 2.29 2.48 0.00 0.00 0.00 -0.01 -0.02 0.00 0.00
H13 -0.17 -2.13 1.35 0.00 0.00 0.00 0.00 0.00 0.01 0.00
H14 -1.31 -3.03 0.34 0.00 0.00 0.00 0.02 0.01 0.00 0.00
H15 0.32 -2.69 -0.26 0.00 0.00 0.00 -0.01 0.00 0.01 0.00
H16 -1.80 -0.60 0.33 0.00 0.00 0.00 -0.03 -0.01 0.02 0.00
H17 -2.39 -1.91 -1.65 0.00 0.00 0.00 0.00 -0.01 -0.01 0.00
H18 -0.78 -1.68 -2.34 0.00 0.00 0.00 -0.01 0.00 -0.01 0.00
H19 -1.87 -0.30 -2.17 0.00 0.00 0.00 0.00 -0.02 0.00 0.00
H20 2.64 0.64 -2.29 0.00 0.00 0.00 -1.81 0.63 2.67 0.00
H21 3.07 2.45 -0.64 0.00 0.00 0.00 -0.04 -0.31 -0.31 0.00
H22 1.53 2.65 1.32 0.00 0.00 0.00 -0.09 -0.01 0.10 0.00
H23 -1.04 2.22 3.27 0.00 0.00 0.00 0.01 0.00 -0.02 0.00

Sum of the work: 1.33 eV. Energy above the relaxed shape: 1.46 eV

COP(=O)(OC)OC/C=C/CC=O

atom x y z dx dy dz Fx Fy Fz work
C1 3.15 -2.71 1.67 -0.01 -0.26 -0.07 7.89 15.02 5.56 2.19
O2 2.91 -1.40 0.78 -0.02 0.09 0.08 4.92 -5.11 1.04 0.24
P3 1.55 -0.94 0.57 0.07 -0.05 0.00 -8.86 6.70 -1.39 0.48
O4 0.93 -0.09 1.70 0.01 0.17 -0.06 1.29 -3.08 -1.98 0.20
O5 0.68 -2.06 -0.16 0.01 0.06 -0.18 -0.41 -0.94 1.48 0.16
C6 -0.83 -2.01 -0.10 -0.07 -0.02 -0.04 6.18 12.73 2.94 0.40
O7 1.55 0.07 -0.74 -0.11 -0.01 -0.08 0.84 -0.75 1.95 0.12
C8 1.13 1.53 -0.49 -0.19 0.05 0.03 7.85 -3.28 -7.48 0.94
C9 -0.01 1.61 -1.24 0.00 -0.14 -0.10 -7.28 3.40 5.29 0.50
C10 -1.22 1.98 -0.41 -0.11 0.03 0.00 6.90 -1.25 -3.62 0.40
C11 -2.44 2.27 -1.08 0.01 0.04 -0.08 -3.34 -2.83 23.67 1.02
C12 -3.46 1.15 -0.70 0.03 -0.03 0.02 0.25 13.67 -7.70 0.28
O13 -3.48 0.20 -0.19 -0.21 0.06 -0.05 2.67 -14.80 8.65 0.94
H14 2.70 -3.48 1.54 0.10 -0.12 0.01 -5.18 -8.83 -2.66 -0.26
H15 4.31 -2.52 1.78 0.09 0.14 0.05 -2.33 -1.75 -0.90 0.25
H16 2.91 -2.19 2.76 0.05 -0.15 0.06 -0.06 -1.78 -2.56 -0.06
H17 -1.12 -1.19 -0.78 -0.10 0.06 0.04 0.11 -0.55 0.05 0.02
H18 -1.06 -1.62 0.88 0.10 0.06 -0.02 -0.40 -0.50 0.35 0.04
H19 -1.14 -2.80 -0.35 0.00 0.16 -0.01 -4.25 -11.11 -3.12 0.87
H20 2.28 1.96 -1.08 0.17 -0.07 -0.06 -3.61 -0.26 1.27 0.34
H21 1.36 1.73 0.42 0.05 -0.01 -0.12 -0.05 1.56 6.35 0.39
H22 0.03 1.68 -2.25 0.09 -0.07 -0.03 -0.18 -0.13 -2.60 -0.04
H23 -1.01 1.91 0.66 0.03 0.00 -0.01 -0.66 0.13 -0.21 0.01
H24 -3.04 3.29 -0.52 -0.19 0.11 0.11 1.64 -2.77 -1.43 0.39
H25 -2.45 2.45 -1.88 -0.06 0.11 0.21 0.10 4.23 -20.83 1.96
H26 -4.38 1.40 -1.02 0.12 -0.01 0.07 -4.03 2.28 -2.14 0.33

Sum of the work: 12.11 eV. Energy above the relaxed shape: 11.41 eV

FC[C@@H]1O[C@@H]1C1CC1

atom x y z dx dy dz Fx Fy Fz work
F1 3.14 0.08 -0.40 0.13 -0.05 0.03 -2.39 -1.17 0.18 0.12
C2 1.89 -0.82 -0.33 -0.07 -0.04 0.05 3.43 3.68 -0.97 0.22
C3 1.24 -0.61 0.92 -0.04 0.02 -0.02 2.85 -0.41 2.92 0.09
O4 0.04 -1.24 0.98 0.03 0.05 -0.08 -2.19 -1.68 -0.02 0.07
C5 0.05 0.16 1.11 0.00 0.02 -0.01 1.79 -1.02 -0.47 0.01
C6 -0.51 0.96 0.11 0.13 0.07 0.08 -5.33 1.81 -5.15 0.49
C7 -2.13 0.82 0.01 0.00 0.10 0.13 0.72 -3.32 -1.20 0.24
C8 -1.21 0.32 -1.16 -0.02 0.15 0.01 0.33 -4.31 1.16 0.32
H9 2.35 -1.71 -0.48 -0.03 0.07 0.01 1.10 -3.19 0.15 0.13
H10 1.33 -0.62 -1.17 0.04 -0.05 0.03 -1.15 0.84 -1.48 0.07
H11 1.92 -0.78 1.80 0.00 -0.02 0.00 -0.70 0.32 -0.85 0.00
H12 -0.14 0.43 2.06 0.00 -0.09 -0.06 -0.53 1.05 3.04 0.14
H13 -0.20 1.95 -0.20 0.05 0.06 -0.07 0.42 -0.15 1.00 0.03
H14 -2.80 1.56 -0.44 -0.08 -0.03 -0.08 0.34 0.06 1.14 0.06
H15 -2.61 -0.19 0.51 -0.01 -0.19 -0.02 1.22 3.16 -0.86 0.30
H16 -1.07 -0.96 -1.23 0.00 -0.06 -0.03 -0.44 3.94 0.33 0.12
H17 -1.31 0.71 -2.18 -0.17 0.03 -0.06 0.54 0.38 1.08 0.07

Sum of the work: 2.49 eV. Energy above the relaxed shape: 2.63 eV

C=C/C=C(\C(=O)C1CCC1)[C@@H]1CO1

atom x y z dx dy dz Fx Fy Fz work
C1 0.17 2.54 3.54 -0.03 0.01 0.01 0.72 0.34 0.62 0.01
C2 -0.11 1.62 2.64 0.04 0.02 0.01 -1.38 -2.39 -0.35 0.05
C3 -0.16 1.89 1.22 -0.01 0.00 0.01 0.69 1.50 -0.55 0.01
C4 -0.46 1.11 0.17 0.02 0.04 -0.03 -0.60 -2.31 1.55 0.08
C5 -0.90 -0.37 0.39 0.01 -0.02 0.01 0.78 1.58 -1.28 0.02
O6 -1.41 -0.74 1.41 0.01 0.01 0.00 -0.31 -0.28 0.61 0.00
C7 -0.58 -1.30 -0.76 0.03 -0.01 -0.01 -0.74 1.19 0.29 0.02
C8 -0.95 -2.75 -0.56 -0.01 0.03 0.00 -0.38 -1.20 0.96 0.02
C9 0.37 -3.10 -1.22 -0.04 0.03 0.02 1.88 -1.30 0.01 0.06
C10 0.93 -1.68 -0.93 0.04 0.01 0.01 -2.27 -1.24 0.47 0.05
C11 -0.33 1.56 -1.21 0.03 0.00 0.00 -2.47 -0.39 -0.47 0.04
C12 0.92 1.71 -1.85 -0.02 -0.02 0.02 1.68 0.23 -1.50 0.03
O13 0.19 2.85 -1.41 0.00 0.00 -0.01 0.19 0.69 0.14 0.00
H14 0.51 3.51 3.18 0.04 -0.02 -0.04 -0.15 0.18 0.35 0.01
H15 0.19 2.29 4.60 -0.02 -0.03 0.01 -0.03 0.33 -0.41 0.01
H16 -0.45 0.60 2.93 -0.01 -0.01 -0.02 0.46 1.01 -0.03 0.01
H17 0.15 2.91 0.94 -0.02 0.02 0.00 -0.06 -0.24 0.15 0.00
H18 -0.99 -0.85 -1.68 0.02 0.05 0.01 0.17 -0.30 0.18 0.00
H19 -0.98 -3.05 0.51 -0.04 -0.02 0.01 0.15 0.57 -0.71 0.01
H20 -1.85 -3.17 -1.00 0.00 -0.01 0.02 -0.01 0.32 -0.18 0.00
H21 0.26 -3.27 -2.29 -0.03 0.01 0.02 -0.04 0.11 -0.08 0.00
H22 0.99 -3.95 -0.82 0.00 0.00 0.00 -0.72 0.66 -0.25 0.00
H23 1.37 -1.63 0.04 -0.05 0.01 0.02 0.75 0.06 0.47 0.01
H24 1.45 -1.22 -1.71 -0.01 -0.05 -0.01 1.04 0.87 -0.96 0.02
H25 -1.20 1.33 -1.86 0.01 -0.03 -0.01 0.52 0.20 0.45 0.00
H26 1.82 1.49 -1.30 -0.01 -0.03 0.00 0.12 0.08 0.07 0.00
H27 1.00 1.67 -2.95 -0.02 0.02 -0.01 0.00 -0.25 0.46 0.00

Sum of the work: 0.47 eV. Energy above the relaxed shape: 0.46 eV